## Computed proton affinities (gas phase, 298.15 K, from a machine-learned potential, ±1.9 kJ/mol)

### FC(F)(F)CC=NCS

| ion formed | atom | proton affinity (kJ/mol) |
| --- | --- | --- |
| FC(F)(F)CC=[NH+]CS | N | 881.7 |
| FC(F)(F)CC=NC[SH2+] | S | 781.5 |

### Oc1nc(C(F)F)no1

| ion formed | atom | proton affinity (kJ/mol) |
| --- | --- | --- |
| Oc1[nH+]c(C(F)F)no1 | N | 812.2 |
| Oc1nc(C(F)F)[nH+]o1 | N | 786.6 |
| [OH2+]c1nc(C(F)F)no1 | O | 584.6 |

### C1=NCCO1

| ion formed | atom | proton affinity (kJ/mol) |
| --- | --- | --- |
| C1=[NH+]CCO1 | N | 910.4 |
| C1=NCC[OH+]1 | O | 737.4 |

### CSC1CC(CO)CO1

| ion formed | atom | proton affinity (kJ/mol) |
| --- | --- | --- |
| CSC1CC(CO)C[OH+]1 | O | 874.5 |
| C[SH+]C1CC(CO)CO1 | S | 867.3 |

### CC(=O)n1cncn1

| ion formed | atom | proton affinity (kJ/mol) |
| --- | --- | --- |
| CC(=O)n1c[nH+]cn1 | N | 882.5 |
| CC(=O)n1cnc[nH+]1 | N | 843.2 |
| CC(=[OH+])n1cncn1 | O | 798.9 |

### [N-]=[N+]=NCC(=O)O

| ion formed | atom | proton affinity (kJ/mol) |
| --- | --- | --- |
| [N-]=[N+]=NCC(O)=[OH+] | O | 793.1 |
| [N-]=[N+]=NCC(=O)[OH2+] | O | 707.6 |

### O=C(O)C(=O)CCl

| ion formed | atom | proton affinity (kJ/mol) |
| --- | --- | --- |
| O=C(CCl)C(O)=[OH+] | O | 755.0 |
| O=C(O)C(=[OH+])CCl | O | 742.7 |
| O=C([OH2+])C(=O)CCl | O | 678.2 |